Calculated positions (Å), a relaxed molecule. Atoms in the order of the SMILES, hydrogens last

COC/C=C(/C)C(F)(F)F

C4=C5 Z: C3 and C7 on the same side

C1: at (-0.737, -3.246, 0.843)
O2: at (-0.305, -1.951, 1.191)
C3: at (-0.307, -1.096, 0.068)
C4: at (0.168, 0.243, 0.548)
C5: at (0.358, 1.376, -0.132)
C6: at (0.849, 2.639, 0.513)
C7: at (0.107, 1.501, -1.602)
F8: at (1.223, 1.863, -2.255)
F9: at (-0.809, 2.448, -1.858)
F10: at (-0.329, 0.374, -2.173)
H11: at (-0.709, -3.849, 1.746)
H12: at (-1.759, -3.228, 0.452)
H13: at (-0.082, -3.692, 0.090)
H14: at (-1.316, -1.033, -0.354)
H15: at (0.348, -1.497, -0.712)
H16: at (0.380, 0.262, 1.610)
H17: at (1.017, 2.475, 1.574)
H18: at (1.782, 2.969, 0.058)
H19: at (0.123, 3.443, 0.395)